Geometry (computed, isolated molecules, Å, at the energy minimum):

OCC[C@]1(C(F)F)CCC[C@H]2[C@@H](S)CO[C@H]21, C11H18F2O2S

34
C11H18F2O2S
O 0.5478 -0.2288 2.8939
C 1.7173 -0.7723 2.2772
C 1.9596 -0.0378 0.9702
C 1.1270 -0.4205 -0.2704
C 1.6438 -1.7183 -0.8785
F 2.9734 -1.6123 -1.1665
F 1.5256 -2.7625 -0.0086
C 1.2940 0.6708 -1.3419
C 0.5504 1.9551 -0.9930
C -0.9334 1.6834 -0.7921
C -1.1707 0.6456 0.3006
C -2.5634 0.0126 0.2254
S -4.0018 1.0949 0.0989
C -2.4108 -0.9838 -0.9325
O -1.0124 -1.2515 -1.0442
C -0.3511 -0.6202 0.0643
H 0.4324 -0.6557 3.7442
H 1.6054 -1.8447 2.1196
H 2.5822 -0.6094 2.9246
H 1.8169 1.0223 1.1793
H 3.0093 -0.1604 0.6998
H 1.1211 -1.9862 -1.7921
H 0.9092 0.2938 -2.2933
H 2.3579 0.8672 -1.4806
H 0.9664 2.4080 -0.0908
H 0.6919 2.6800 -1.7953
H -1.3501 1.3223 -1.7376
H -1.4637 2.6016 -0.5382
H -0.9713 1.0619 1.2866
H -2.7409 -0.5329 1.1536
H -3.7123 1.6121 -1.1008
H -2.7572 -0.5572 -1.8750
H -2.9582 -1.9079 -0.7464
H -0.4343 -1.2691 0.9397

Rotational constants (GHz): 0.753, 0.320, 0.307

OCC[C@]1(C(F)F)CCC[C@H]2[C@@H]1OC[C@H]2S, C11H18F2O2S

34
C11H18F2O2S
O -2.9866 -0.8119 0.7834
C -2.8577 0.4547 1.4073
C -1.6955 1.2859 0.8829
C -0.2780 0.6741 0.9211
C -0.0163 0.2073 2.3445
F 1.2280 -0.3386 2.4790
F -0.0750 1.2519 3.2134
C 0.6986 1.7836 0.4954
C 2.0984 1.3134 0.1206
C 2.0194 0.2623 -0.9762
C 1.2187 -0.9459 -0.5042
C -0.1679 -0.5709 0.0216
O -0.9670 -0.3817 -1.1612
C -0.4040 -1.1474 -2.2336
C 0.7943 -1.8830 -1.6384
S 2.1272 -2.2295 -2.8151
H -2.6823 -0.7186 -0.1263
H -2.7607 0.2658 2.4767
H -3.7728 1.0390 1.2718
H -1.8969 1.5604 -0.1520
H -1.6687 2.2144 1.4577
H -0.7323 -0.5442 2.6751
H 0.2587 2.2742 -0.3770
H 0.7385 2.5313 1.2881
H 2.6146 0.9069 0.9898
H 2.6783 2.1692 -0.2267
H 3.0174 -0.0590 -1.2771
H 1.5470 0.7012 -1.8597
H 1.7799 -1.4842 0.2589
H -0.5764 -1.4281 0.5682
H -1.1575 -1.8317 -2.6237
H -0.0939 -0.4694 -3.0286
H 0.4741 -2.8295 -1.2049
H 1.4962 -3.2224 -3.4508

Rotational constants (GHz): 0.745, 0.353, 0.286

[N-]=[N+]=NC(=O)CC(N)=O, C3H4N4O2

13
C3H4N4O2
N -1.6778 2.4252 -2.7961
N -0.8664 1.9596 -2.1791
N 0.1177 1.4871 -1.5581
C -0.2912 0.6889 -0.4641
O -1.4525 0.4835 -0.1908
C 0.8959 0.1814 0.3055
C 0.7991 -1.2136 0.9155
N -0.4247 -1.6110 1.3230
O 1.8091 -1.8724 1.0617
H 1.7867 0.2106 -0.3131
H 1.0532 0.8796 1.1321
H -1.2400 -1.0808 1.0667
H -0.5090 -2.5382 1.6968

Rotational constants (GHz): 5.281, 0.815, 0.728

CC(=O)N/C=C/C=C/C=C\Br, C8H10BrNO

21
C8H10BrNO
C 2.8118 -1.2423 3.5143
C 2.5393 -1.1092 2.0386
O 3.3570 -1.3980 1.1900
N 1.2980 -0.6106 1.7176
C 0.9022 -0.3886 0.4067
C -0.2993 0.1030 0.0613
C -0.6766 0.3198 -1.3124
C -1.8741 0.8107 -1.6941
C -2.2256 1.0142 -3.0780
C -3.3836 1.4917 -3.5496
Br -4.8239 2.0100 -2.4519
H 3.4431 -0.4116 3.8259
H 3.3609 -2.1637 3.6823
H 1.9051 -1.2394 4.1157
H 0.6595 -0.3907 2.4609
H 1.6586 -0.6508 -0.3187
H -1.0260 0.3515 0.8279
H 0.0577 0.0670 -2.0709
H -2.6128 1.0656 -0.9440
H -1.4811 0.7535 -3.8227
H -3.5902 1.6180 -4.5991

Rotational constants (GHz): 3.414, 0.158, 0.151

CSC(c1ccccc1)c1ccccc1, C14H14S

29
C14H14S
C 0.8672 1.1468 3.0759
S 0.9378 1.7705 1.3884
C -0.2733 0.6493 0.6137
C 0.1008 -0.8087 0.7257
C -0.8985 -1.7444 0.9861
C -0.6035 -3.1023 1.0527
C 0.7014 -3.5399 0.8611
C 1.7074 -2.6116 0.6109
C 1.4102 -1.2554 0.5469
C -0.4767 1.1369 -0.8079
C 0.0360 0.4636 -1.9133
C -0.1675 0.9612 -3.1978
C -0.8856 2.1335 -3.3912
C -1.4031 2.8113 -2.2909
C -1.1974 2.3165 -1.0109
H 1.5234 1.7764 3.6722
H -0.1458 1.2171 3.4685
H 1.2131 0.1166 3.1261
H -1.2137 0.7961 1.1509
H -1.9169 -1.4069 1.1328
H -1.3905 -3.8148 1.2556
H 0.9349 -4.5937 0.9114
H 2.7259 -2.9441 0.4667
H 2.1942 -0.5322 0.3666
H 0.5865 -0.4562 -1.7783
H 0.2348 0.4261 -4.0466
H -1.0447 2.5159 -4.3895
H -1.9655 3.7236 -2.4312
H -1.5911 2.8488 -0.1546

Rotational constants (GHz): 0.798, 0.405, 0.312

O=[N+]([O-])[C@H]1CCN=N1, C3H5N3O2

13
C3H5N3O2
O 0.7839 1.3415 -2.4623
N 0.0842 0.8537 -1.5933
O -1.1345 0.9143 -1.5327
C 0.7670 0.0843 -0.4993
C 0.1962 0.4051 0.8660
C -0.7636 -0.7608 1.0892
N -0.3815 -1.7753 0.0846
N 0.4199 -1.3518 -0.7554
H 1.8285 0.2397 -0.6455
H 0.9996 0.4013 1.5982
H -0.2977 1.3714 0.8860
H -0.6984 -1.2158 2.0741
H -1.8034 -0.5076 0.8905

Rotational constants (GHz): 4.438, 1.712, 1.632